## Computed binding of pairs of molecules (gas phase, best geometry found, against the relaxed molecules far apart, machine-learned potential, ±0.4 kJ/mol)

pair                   binding energy (kJ/mol)  closest contact
C=CS(C)(=O)=O with CN  27.7                     O···H 2.22 Å